**Proton affinities, calculated (isolated molecules, 298.15 K, ±0.5 kcal/mol)**

**CC(C)C(=O)CC(=O)CCl**

| ion formed | atom | proton affinity (kcal/mol) |
| --- | --- | --- |
| CC(C)C(=[OH+])CC(=O)CCl | O | 204.4 |

**CC1CCCNC1C(C)(C)C**

| ion formed | atom | proton affinity (kcal/mol) |
| --- | --- | --- |
| CC1CCC[NH2+]C1C(C)(C)C | N | 233.7 |

**O=C(O)CC[SiH3]**

| ion formed | atom | proton affinity (kcal/mol) |
| --- | --- | --- |
| OC(=[OH+])CC[SiH3] | O | 193.1 |

**COc1cnc(C)[nH]1**

| ion formed | atom | proton affinity (kcal/mol) |
| --- | --- | --- |
| COc1c[nH+]c(C)[nH]1 | N | 234.3 |
| C[OH+]c1cnc(C)[nH]1 | O | 178.4 |